Calculated proton affinities of COC1CCC(CN2CCCS2)S1 (gas phase, 298.15 K, ±0.6 kcal/mol):

ion formed: atom; proton affinity (kcal/mol)
- COC1CCC(C[NH+]2CCCS2)S1: N; 236.0
- COC1CCC(CN2CCC[SH+]2)S1: S; 212.2